Conformers, computed (isolated molecules, atoms numbered as in the SMILES, hydrogens last, from a machine-learned potential, ±0.4 kJ/mol)

C/N=C(/CCO)OC(F)(F)F:

| conformer | shape | energy above the lowest (kJ/mol) |
| --- | --- | --- |
| 1 | N2-C3-C4-C5 -8°; C3-C4-C5-O6 64°; C4-C5-O6-H19 -64°; N2-C3-O7-C8 156°; C3-O7-C8-F9 69°; hydrogen bond O6-H···N2 2.13 Å | 0.0 |
| 2 | N2-C3-C4-C5 -7°; C3-C4-C5-O6 63°; C4-C5-O6-H19 -65°; N2-C3-O7-C8 153°; C3-O7-C8-F9 70°; hydrogen bond O6-H···N2 2.13 Å | 0.0 |
| 3 | N2-C3-C4-C5 2°; C3-C4-C5-O6 180°; C4-C5-O6-H19 -179°; N2-C3-O7-C8 -153°; C3-O7-C8-F9 -70° | 13.2 |
| 4 | N2-C3-C4-C5 -3°; C3-C4-C5-O6 -177°; C4-C5-O6-H19 -72°; N2-C3-O7-C8 151°; C3-O7-C8-F9 -51° | 15.3 |

C/N=C(/CCO)c1ccc(C#N)cc1:

| conformer | shape | energy above the lowest (kJ/mol) |
| --- | --- | --- |
| 1 | N2-C3-C4-C5 -5°; C3-C4-C5-O6 63°; C4-C5-O6-H22 -65°; N2-C3-C7-C8 64°; hydrogen bond O6-H···N2 2.11 Å | 0.0 |
| 2 | N2-C3-C4-C5 -128°; C3-C4-C5-O6 56°; C4-C5-O6-H22 178°; N2-C3-C7-C8 74° | 13.0 |

C/N=C(\CCO)c1ccc(C#N)cc1:

| conformer | shape | energy above the lowest (kJ/mol) |
| --- | --- | --- |
| 1 | N2-C3-C4-C5 -101°; C3-C4-C5-O6 61°; C4-C5-O6-H22 -70°; N2-C3-C7-C8 -174° | 0.0 |
| 2 | N2-C3-C4-C5 -94°; C3-C4-C5-O6 -178°; C4-C5-O6-H22 -179°; N2-C3-C7-C8 177° | 1.9 |
| 3 | N2-C3-C4-C5 86°; C3-C4-C5-O6 68°; C4-C5-O6-H22 -72°; N2-C3-C7-C8 8° | 3.0 |
| 4 | N2-C3-C4-C5 -94°; C3-C4-C5-O6 -175°; C4-C5-O6-H22 -65°; N2-C3-C7-C8 175° | 3.4 |
| 5 | N2-C3-C4-C5 -84°; C3-C4-C5-O6 -70°; C4-C5-O6-H22 173°; N2-C3-C7-C8 -14° | 3.8 |

C/N=C(/CCO)c1ccc(C(F)(F)F)cc1:

| conformer | shape | energy above the lowest (kJ/mol) |
| --- | --- | --- |
| 1 | N2-C3-C4-C5 -8°; C3-C4-C5-O6 64°; C4-C5-O6-H24 -64°; N2-C3-C7-C8 -67°; C9-C10-C11-F12 85°; hydrogen bond O6-H···N2 2.10 Å | 0.0 |
| 2 | N2-C3-C4-C5 -5°; C3-C4-C5-O6 63°; C4-C5-O6-H24 -65°; N2-C3-C7-C8 64°; C9-C10-C11-F12 -35°; hydrogen bond O6-H···N2 2.11 Å | 0.1 |
| 3 | N2-C3-C4-C5 -7°; C3-C4-C5-O6 63°; C4-C5-O6-H24 -64°; N2-C3-C7-C8 -73°; C9-C10-C11-F12 96°; hydrogen bond O6-H···N2 2.10 Å | 0.2 |
| 4 | N2-C3-C4-C5 110°; C3-C4-C5-O6 -50°; C4-C5-O6-H24 -40°; N2-C3-C7-C8 -77°; C9-C10-C11-F12 -140° | 10.3 |

C/N=C(\CCO)c1ccc(C(F)(F)F)cc1:

| conformer | shape | energy above the lowest (kJ/mol) |
| --- | --- | --- |
| 1 | N2-C3-C4-C5 -101°; C3-C4-C5-O6 60°; C4-C5-O6-H24 -69°; N2-C3-C7-C8 6°; C9-C10-C11-F12 -89° | 0.0 |
| 2 | N2-C3-C4-C5 -94°; C3-C4-C5-O6 -178°; C4-C5-O6-H24 179°; N2-C3-C7-C8 174°; C9-C10-C11-F12 -152° | 2.2 |
| 3 | N2-C3-C4-C5 85°; C3-C4-C5-O6 67°; C4-C5-O6-H24 -72°; N2-C3-C7-C8 11°; C9-C10-C11-F12 -130° | 3.6 |
| 4 | N2-C3-C4-C5 -93°; C3-C4-C5-O6 -176°; C4-C5-O6-H24 -66°; N2-C3-C7-C8 -6°; C9-C10-C11-F12 -153° | 3.6 |
| 5 | N2-C3-C4-C5 -105°; C3-C4-C5-O6 65°; C4-C5-O6-H24 75°; N2-C3-C7-C8 7°; C9-C10-C11-F12 -89° | 6.8 |

C/N=C(/CCO)c1ccc(N)cc1:

| conformer | shape | energy above the lowest (kJ/mol) |
| --- | --- | --- |
| 1 | N2-C3-C4-C5 9°; C3-C4-C5-O6 -63°; C4-C5-O6-H21 62°; N2-C3-C7-C8 -125°; C9-C10-N11-H24 -157°; hydrogen bond O6-H···N2 2.06 Å | 0.0 |
| 2 | N2-C3-C4-C5 7°; C3-C4-C5-O6 -63°; C4-C5-O6-H21 63°; N2-C3-C7-C8 -56°; C9-C10-N11-H24 -157°; hydrogen bond O6-H···N2 2.08 Å | 0.7 |
| 3 | N2-C3-C4-C5 6°; C3-C4-C5-O6 -63°; C4-C5-O6-H21 63°; N2-C3-C7-C8 126°; C9-C10-N11-H24 -157°; hydrogen bond O6-H···N2 2.07 Å | 0.7 |
| 4 | N2-C3-C4-C5 -64°; C3-C4-C5-O6 67°; C4-C5-O6-H21 -36°; N2-C3-C7-C8 -132°; C9-C10-N11-H24 157°; hydrogen bond O6-H···N2 1.99 Å | 7.1 |